Calculated bonds broken and formed (isolated molecules, 298.15 K, bond dissociation enthalpies in kJ/mol, machine-learned potential, ±2 kJ/mol):

CC(=O)CCC(=O)C(=O)CF + hydrogen ([H][H]) -> CC(=O)CCC(=O)C=O + fluoromethane (CF): ΔH -15.1 kJ/mol
  broken: C-C in CC(=O)CCC(=O)C(=O)CF 343.8, H-H in hydrogen ([H][H]) 435.4
  formed: C-H in CC(=O)CCC(=O)C=O 371.6, C-H in fluoromethane (CF) 422.7

c1ccc(-c2cnccc2C2CC2)cc1 + hydrogen chloride (Cl) -> Clc1cncc(-c2ccccc2)c1C1CC1 + hydrogen ([H][H]): ΔH 65.6 kJ/mol
  broken: C-H in c1ccc(-c2cnccc2C2CC2)cc1 473.6, Cl-H in hydrogen chloride (Cl) 431.1
  formed: C-Cl in Clc1cncc(-c2ccccc2)c1C1CC1 403.7, H-H in hydrogen ([H][H]) 435.4